# Enthalpies of homolysis, computed (gas phase, 298.15 K, ±0.6 kcal/mol)

## COC(=O)CC(=O)Nc1cccc(CO)c1

bond	radicals formed	enthalpy of homolysis (kcal/mol)
C-O	[CH2]c1cccc(NC(=O)CC(=O)OC)c1 + [OH]	81.5
C-H	COC(=O)CC(=O)Nc1cccc([CH]O)c1 + [H]	83.5
C-C	[CH2]C(=O)OC + O=[C]Nc1cccc(CO)c1	84.6
C-N	COC(=O)C[C]=O + [NH]c1cccc(CO)c1	87.2
C-O	[CH3] + [O]C(=O)CC(=O)Nc1cccc(CO)c1	90.6
C-C	CO[C]=O + [CH2]C(=O)Nc1cccc(CO)c1	90.7
C-H	COC(=O)[CH]C(=O)Nc1cccc(CO)c1 + [H]	92.3
C-C	COC(=O)CC(=O)Nc1c[c]ccc1 + [CH2]O	99.2
N-H	COC(=O)CC(=O)[N]c1cccc(CO)c1 + [H]	100.0
C-H	[CH2]OC(=O)CC(=O)Nc1cccc(CO)c1 + [H]	100.1
C-O	C[O] + O=[C]CC(=O)Nc1cccc(CO)c1	102.1
O-H	COC(=O)CC(=O)Nc1cccc(C[O])c1 + [H]	104.6
C-H	COC(=O)CC(=O)Nc1c[c]cc(CO)c1 + [H]	112.6
C-N	COC(=O)CC([NH])=O + OCc1c[c]ccc1	113.1
C-H	COC(=O)CC(=O)Nc1cc[c]c(CO)c1 + [H]	113.4
C-H	COC(=O)CC(=O)Nc1[c]ccc(CO)c1 + [H]	113.6
C-H	COC(=O)CC(=O)Nc1[c]c(CO)ccc1 + [H]	113.8

## CN(C)CNS(=O)(=O)Cc1ccccc1

bond	radicals formed	enthalpy of homolysis (kcal/mol)
C-S	CN(C)CN[S](=O)=O + [CH2]c1ccccc1	62.9
N-S	CN(C)C[NH] + O=[S](=O)Cc1ccccc1	75.5
C-N	C[N]C + [CH2]NS(=O)(=O)Cc1ccccc1	78.5
C-N	[CH3] + C[N]CNS(=O)(=O)Cc1ccccc1	78.8
C-N	[CH2]N(C)C + [NH]S(=O)(=O)Cc1ccccc1	83.8
C-H	CN(C)CNS(=O)(=O)[CH]c1ccccc1 + [H]	91.5
C-H	CN(C)[CH]NS(=O)(=O)Cc1ccccc1 + [H]	91.9
C-H	[CH2]N(C)CNS(=O)(=O)Cc1ccccc1 + [H]	92.3
N-H	CN(C)C[N]S(=O)(=O)Cc1ccccc1 + [H]	100.5
C-C	[CH2]S(=O)(=O)NCN(C)C + [c]1ccccc1	105.9
C-H	CN(C)CNS(=O)(=O)Cc1cc[c]cc1 + [H]	112.2
C-H	CN(C)CNS(=O)(=O)Cc1[c]cccc1 + [H]	112.3
C-H	CN(C)CNS(=O)(=O)Cc1c[c]ccc1 + [H]	112.8